## Conformers, computed (gas phase, atoms numbered as in the SMILES, hydrogens last, ±0.4 kJ/mol)

### O=C(Nc1ccns1)N[C@@H]1CCC[C@H]2CCC[C@H]21

{"conformer": "1", "shape": "O1-C2-N3-C4 0°; C2-N3-C4-C5 178°; O1-C2-N9-C10 5°; C2-N9-C10-C11 -136°; N9 on C10 equatorial; C15 on C14 axial; C17 on C18 equatorial", "energy_above_the_lowest_kj_per_mol": 0.00}
{"conformer": "2", "shape": "O1-C2-N3-C4 -3°; C2-N3-C4-C5 -178°; O1-C2-N9-C10 -5°; C2-N9-C10-C11 -105°; N9 on C10 equatorial; C15 on C14 axial; C17 on C18 equatorial", "energy_above_the_lowest_kj_per_mol": 1.44}
{"conformer": "3", "shape": "O1-C2-N3-C4 1°; C2-N3-C4-C5 178°; O1-C2-N9-C10 9°; C2-N9-C10-C11 -162°; N9 on C10 axial; C15 on C14 equatorial; C17 on C18 axial", "energy_above_the_lowest_kj_per_mol": 4.82}
{"conformer": "4", "shape": "O1-C2-N3-C4 0°; C2-N3-C4-C5 -179°; O1-C2-N9-C10 173°; C2-N9-C10-C11 -75°; N9 on C10 equatorial; C15 on C14 axial; C17 on C18 equatorial", "energy_above_the_lowest_kj_per_mol": 5.75}
{"conformer": "5", "shape": "O1-C2-N3-C4 -2°; C2-N3-C4-C5 2°; O1-C2-N9-C10 -10°; C2-N9-C10-C11 -83°; N9 on C10 equatorial; C15 on C14 axial; C17 on C18 equatorial", "energy_above_the_lowest_kj_per_mol": 10.42}

### O=C(Nc1ccns1)N[C@@H]1O[C@@H]2CCC[C@@H]2[C@@H]2CCC[C@H]21

{"conformer": "1", "shape": "O1-C2-N3-C4 -1°; C2-N3-C4-C5 -177°; O1-C2-N9-C10 -157°; C2-N9-C10-O11 -72°; N9 on C10 equatorial; C13 on C12 equatorial; C15 on C16 axial; C18 on C17 equatorial; C20 on C21 equatorial; hydrogen bond N3-H···O11 2.03 Å", "energy_above_the_lowest_kj_per_mol": 0.00}
{"conformer": "2", "shape": "O1-C2-N3-C4 -3°; C2-N3-C4-C5 -179°; O1-C2-N9-C10 150°; C2-N9-C10-O11 68°; N9 on C10 equatorial; C13 on C12 equatorial; C15 on C16 axial; C18 on C17 equatorial; C20 on C21 equatorial; hydrogen bond N3-H···O11 1.98 Å", "energy_above_the_lowest_kj_per_mol": 2.15}
{"conformer": "3", "shape": "O1-C2-N3-C4 1°; C2-N3-C4-C5 5°; O1-C2-N9-C10 -155°; C2-N9-C10-O11 -73°; N9 on C10 equatorial; C13 on C12 equatorial; C15 on C16 axial; C18 on C17 equatorial; C20 on C21 equatorial; hydrogen bond N3-H···O11 1.99 Å", "energy_above_the_lowest_kj_per_mol": 7.88}
{"conformer": "4", "shape": "O1-C2-N3-C4 -9°; C2-N3-C4-C5 6°; O1-C2-N9-C10 149°; C2-N9-C10-O11 70°; N9 on C10 equatorial; C13 on C12 equatorial; C15 on C16 axial; C18 on C17 equatorial; C20 on C21 equatorial; hydrogen bond N3-H···O11 1.94 Å", "energy_above_the_lowest_kj_per_mol": 9.08}

### O=C(Nc1ccns1)N[C@@H]1O[C@@H]2CCC[C@H]2[C@@H]2CCC[C@@H]21

{"conformer": "1", "shape": "O1-C2-N3-C4 3°; C2-N3-C4-C5 4°; O1-C2-N9-C10 -159°; C2-N9-C10-O11 -72°; N9 on C10 equatorial; C13 on C12 equatorial; C15 on C16 equatorial; C18 on C17 equatorial; C20 on C21 axial; hydrogen bond N3-H···O11 2.01 Å", "energy_above_the_lowest_kj_per_mol": 0.00}
{"conformer": "2", "shape": "O1-C2-N3-C4 -3°; C2-N3-C4-C5 -177°; O1-C2-N9-C10 -17°; C2-N9-C10-O11 -82°; N9 on C10 equatorial; C13 on C12 equatorial; C15 on C16 equatorial; C18 on C17 equatorial; C20 on C21 axial", "energy_above_the_lowest_kj_per_mol": 0.00}
{"conformer": "3", "shape": "O1-C2-N3-C4 -6°; C2-N3-C4-C5 -176°; O1-C2-N9-C10 147°; C2-N9-C10-O11 58°; N9 on C10 equatorial; C13 on C12 equatorial; C15 on C16 equatorial; C18 on C17 equatorial; C20 on C21 axial; hydrogen bond N3-H···O11 1.94 Å", "energy_above_the_lowest_kj_per_mol": 3.33}
{"conformer": "4", "shape": "O1-C2-N3-C4 -3°; C2-N3-C4-C5 -177°; O1-C2-N9-C10 -9°; C2-N9-C10-O11 -159°; N9 on C10 equatorial; C13 on C12 equatorial; C15 on C16 equatorial; C18 on C17 equatorial; C20 on C21 axial", "energy_above_the_lowest_kj_per_mol": 4.82}
{"conformer": "5", "shape": "O1-C2-N3-C4 -1°; C2-N3-C4-C5 -178°; O1-C2-N9-C10 -10°; C2-N9-C10-O11 -153°; N9 on C10 equatorial; C13 on C12 equatorial; C15 on C16 equatorial; C18 on C17 equatorial; C20 on C21 axial", "energy_above_the_lowest_kj_per_mol": 4.84}